## Bond dissociation enthalpy by substituent (calculated, isolated molecules, 298.15 K, from a machine-learned potential, ±2 kJ/mol)

substituent,molecule,product,bond dissociation enthalpy (kJ/mol)
carboxy,CC(=O)OC1CCN(C(=O)O)C(=O)C1,CC(=O)OC1[CH]C(=O)N(C(=O)O)CC1 + [H],396.2
methoxycarbonyl,COC(=O)N1CCC(OC(C)=O)CC1=O,COC(=O)N1CCC(OC(C)=O)[CH]C1=O + [H],396.4
phenyl,CC(=O)OC1CCN(c2ccccc2)C(=O)C1,CC(=O)OC1[CH]C(=O)N(c2ccccc2)CC1 + [H],397.2
ethynyl,C#CN1CCC(OC(C)=O)CC1=O,C#CN1CCC(OC(C)=O)[CH]C1=O + [H],397.7
methylsulfonyl,CC(=O)OC1CCN(S(C)(=O)=O)C(=O)C1,CC(=O)OC1[CH]C(=O)N(S(C)(=O)=O)CC1 + [H],397.9
mercapto,CC(=O)OC1CCN(S)C(=O)C1,CC(=O)OC1[CH]C(=O)N(S)CC1 + [H],398.7
aminomethyl,CC(=O)OC1CCN(CN)C(=O)C1,CC(=O)OC1[CH]C(=O)N(CN)CC1 + [H],398.9
methylthio,CSN1CCC(OC(C)=O)CC1=O,CSN1CCC(OC(C)=O)[CH]C1=O + [H],399.0
isopropyl,CC(=O)OC1CCN(C(C)C)C(=O)C1,CC(=O)OC1[CH]C(=O)N(C(C)C)CC1 + [H],399.0
cyclopropyl,CC(=O)OC1CCN(C2CC2)C(=O)C1,CC(=O)OC1[CH]C(=O)N(C2CC2)CC1 + [H],399.4
ethyl,CCN1CCC(OC(C)=O)CC1=O,CCN1CCC(OC(C)=O)[CH]C1=O + [H],399.5
trifluoromethyl,CC(=O)OC1CCN(C(F)(F)F)C(=O)C1,CC(=O)OC1[CH]C(=O)N(C(F)(F)F)CC1 + [H],399.9
hydroxymethyl,CC(=O)OC1CCN(CO)C(=O)C1,CC(=O)OC1[CH]C(=O)N(CO)CC1 + [H],400.5
H,CC(=O)OC1CCNC(=O)C1,CC(=O)OC1[CH]C(=O)NCC1 + [H],400.7
dimethylamino,CC(=O)OC1CCN(N(C)C)C(=O)C1,CC(=O)OC1[CH]C(=O)N(N(C)C)CC1 + [H],401.3
methyl,CC(=O)OC1CCN(C)C(=O)C1,CC(=O)OC1[CH]C(=O)N(C)CC1 + [H],401.5
amino,CC(=O)OC1CCN(N)C(=O)C1,CC(=O)OC1[CH]C(=O)N(N)CC1 + [H],401.6
nitro,CC(=O)OC1CCN([N+](=O)[O-])C(=O)C1,CC(=O)OC1[CH]C(=O)N([N+](=O)[O-])CC1 + [H],402.2
bromo,CC(=O)OC1CCN(Br)C(=O)C1,CC(=O)OC1[CH]C(=O)N(Br)CC1 + [H],402.6
chloro,CC(=O)OC1CCN(Cl)C(=O)C1,CC(=O)OC1[CH]C(=O)N(Cl)CC1 + [H],402.8

substituent,molecule,product,bond dissociation enthalpy (kJ/mol)
dimethylamino,CN(C)CN(C)C(=O)CCl,CN(C)CN(C)[C]=O + [CH2]Cl,337.8
methoxy,COCN(C)C(=O)CCl,COCN(C)[C]=O + [CH2]Cl,337.8
H,CN(C)C(=O)CCl,CN(C)[C]=O + [CH2]Cl,338.2
tert-butyl,CN(CC(C)(C)C)C(=O)CCl,CN([C]=O)CC(C)(C)C + [CH2]Cl,339.7
phenyl,CN(Cc1ccccc1)C(=O)CCl,CN([C]=O)Cc1ccccc1 + [CH2]Cl,340.0
isopropyl,CC(C)CN(C)C(=O)CCl,CC(C)CN(C)[C]=O + [CH2]Cl,340.0
methylthio,CSCN(C)C(=O)CCl,CSCN(C)[C]=O + [CH2]Cl,340.3
ethynyl,C#CCN(C)C(=O)CCl,C#CCN(C)[C]=O + [CH2]Cl,340.5
amino,CN(CN)C(=O)CCl,CN([C]=O)CN + [CH2]Cl,341.2
fluoro,CN(CF)C(=O)CCl,CN([C]=O)CF + [CH2]Cl,341.4
vinyl,C=CCN(C)C(=O)CCl,C=CCN(C)[C]=O + [CH2]Cl,341.8
aminomethyl,CN(CCN)C(=O)CCl,CN([C]=O)CCN + [CH2]Cl,342.5
cyano,CN(CC#N)C(=O)CCl,CN([C]=O)CC#N + [CH2]Cl,342.7
mercapto,CN(CS)C(=O)CCl,CN([C]=O)CS + [CH2]Cl,343.6
chloro,CN(CCl)C(=O)CCl,CN([C]=O)CCl + [CH2]Cl,344.2
methoxycarbonyl,COC(=O)CN(C)C(=O)CCl,COC(=O)CN(C)[C]=O + [CH2]Cl,344.9
hydroxymethyl,CN(CCO)C(=O)CCl,CN([C]=O)CCO + [CH2]Cl,345.2
methylsulfonyl,CN(CS(C)(=O)=O)C(=O)CCl,CN([C]=O)CS(C)(=O)=O + [CH2]Cl,345.8
acetamido,CC(=O)NCN(C)C(=O)CCl,CC(=O)NCN(C)[C]=O + [CH2]Cl,345.8
acetoxy,CC(=O)OCN(C)C(=O)CCl,CC(=O)OCN(C)[C]=O + [CH2]Cl,348.6

substituent,molecule,product,bond dissociation enthalpy (kJ/mol)
methylthio,CSC(C)C[N+](=O)[O-],CSC(C)[CH][N+](=O)[O-] + [H],398.0
dimethoxyphosphoryl,COP(=O)(OC)C(C)C[N+](=O)[O-],COP(=O)(OC)C(C)[CH][N+](=O)[O-] + [H],399.4
methylsulfonyl,CC(C[N+](=O)[O-])S(C)(=O)=O,CC([CH][N+](=O)[O-])S(C)(=O)=O + [H],400.6
tert-butyl,CC(C[N+](=O)[O-])C(C)(C)C,CC([CH][N+](=O)[O-])C(C)(C)C + [H],401.6
bromo,CC(Br)C[N+](=O)[O-],CC(Br)[CH][N+](=O)[O-] + [H],403.8
isopropyl,CC(C)C(C)C[N+](=O)[O-],CC(C)C(C)[CH][N+](=O)[O-] + [H],404.4
H,CCC[N+](=O)[O-],CC[CH][N+](=O)[O-] + [H],404.8
benzyl,CC(Cc1ccccc1)C[N+](=O)[O-],CC([CH][N+](=O)[O-])Cc1ccccc1 + [H],406.1
amino,CC(N)C[N+](=O)[O-],CC(N)[CH][N+](=O)[O-] + [H],407.4
aminomethyl,CC(CN)C[N+](=O)[O-],CC([CH][N+](=O)[O-])CN + [H],407.5
cyclopropyl,CC(C[N+](=O)[O-])C1CC1,CC([CH][N+](=O)[O-])C1CC1 + [H],408.2
carboxy,CC(C[N+](=O)[O-])C(=O)O,CC([CH][N+](=O)[O-])C(=O)O + [H],408.9
hydroxymethyl,CC(CO)C[N+](=O)[O-],CC([CH][N+](=O)[O-])CO + [H],409.3
methoxy,COC(C)C[N+](=O)[O-],COC(C)[CH][N+](=O)[O-] + [H],410.0
chloro,CC(Cl)C[N+](=O)[O-],CC(Cl)[CH][N+](=O)[O-] + [H],410.9
nitro,CC(C[N+](=O)[O-])[N+](=O)[O-],CC([CH][N+](=O)[O-])[N+](=O)[O-] + [H],412.3
cyano,CC(C#N)C[N+](=O)[O-],CC(C#N)[CH][N+](=O)[O-] + [H],412.5
acetamido,CC(=O)NC(C)C[N+](=O)[O-],CC(=O)NC(C)[CH][N+](=O)[O-] + [H],414.0
sulfooxy,CC(C[N+](=O)[O-])OS(=O)(=O)O,CC([CH][N+](=O)[O-])OS(=O)(=O)O + [H],414.7
ethynyl,C#CC(C)C[N+](=O)[O-],C#CC(C)[CH][N+](=O)[O-] + [H],416.1